Bonds broken and formed, calculated (gas phase, 298.15 K, bond dissociation enthalpies in kJ/mol, ±1.8 kJ/mol):

CC(=S)CN + Cl -> NCCl + CC=S
Broken: C-C in CC(=S)CN 318.4, Cl-H in Cl 431.1
Formed: C-Cl in NCCl 342.8, C-H in CC=S 383.1
ΔH = 749.5 - 725.9 = 23.6 kJ/mol

C#CCC(C)=N + CCl -> C#CC + CC(=N)CCl
Broken: C-C in C#CCC(C)=N 484.1, C-Cl in CCl 349.7
Formed: C-C in C#CC 528.0, C-Cl in CC(=N)CCl 315.2
ΔH = 833.8 - 843.2 = -9.4 kJ/mol